# Reaction thermochemistry, computed (gas phase, 298.15 K, machine-learned potential, ±0.6 kcal/mol)

reaction	ΔH (kcal/mol)	Gibbs energy of reaction (kcal/mol)
CC(C)(Cl)CC(N)=O = C=C(C)CC(N)=O + hydrogen chloride, Cl	16.9	5.2
CC1(CC(N)=O)CC=CCC1 = C=C(C)CC(N)=O + 1,3-butadiene, C=CC=C	37.9	22.4
CC(Br)(CBr)CC(N)=O = C=C(C)CC(N)=O + bromine, BrBr	27.7	15.5
C=C(C)C(Cl)C(N)=O + hydrogen chloride, Cl = C=C(C)CC(N)=O + chlorine, ClCl	27.4	26.7
ethane, CC + CCCC(=N)N = CC(C)CC(=N)N + methane, C	-3.1	-2.1
CC(C)(Cl)CC(=N)N + hydrogen chloride, Cl = CC(C)CC(=N)N + chlorine, ClCl	34.5	33.1
CC(C)C(Cl)C(=N)N + hydrogen chloride, Cl = CC(C)CC(=N)N + chlorine, ClCl	30.8	29.8
CC(C)CC(N)N = CC(C)CC(=N)N + hydrogen, [H][H]	12.7	4.0
CNC(=O)C(O)C(=O)OC + water, O = COC(=O)C(O)C(=O)O + methylamine, CN	10.8	10.2
acetic acid, CC(=O)O + COC(=O)CO = COC(=O)C(O)C(=O)O + methane, C	-0.1	3.2
COC(=O)C(O)(Cl)C(=O)O + hydrogen chloride, Cl = COC(=O)C(O)C(=O)O + chlorine, ClCl	27.9	26.8
COC(=O)CO + carbon dioxide, O=C=O = COC(=O)C(O)C(=O)O	9.0	20.2
CC(C)c1ncc(Cl)o1 + hydrogen chloride, Cl = CC(C)c1ncco1 + chlorine, ClCl	25.6	25.1
CC(C)c1ncc([N+](=O)[O-])o1 + water, O = CC(C)c1ncco1 + nitric acid, O[N+](=O)[O-]	23.7	22.4
CC(C)c1nc(Cl)co1 + hydrogen chloride, Cl = CC(C)c1ncco1 + chlorine, ClCl	26.7	26.1
ethane, CC + CCc1ncco1 = CC(C)c1ncco1 + methane, C	-4.0	-2.8
CCF + trimethylamine, CN(C)C = CN(C)CCF + methane, C	-2.3	-1.1
CN(C)C(Cl)CF + hydrogen chloride, Cl = CN(C)CCF + chlorine, ClCl	34.9	34.5
CN(C)CC(F)Cl + hydrogen chloride, Cl = CN(C)CCF + chlorine, ClCl	31.1	30.5
CCN(C)C + fluoromethane, CF = CN(C)CCF + methane, C	-5.2	-4.1
C=CCN(C)C + hydrogen chloride, Cl = CN(C)CCCCl	-15.2	-4.5
CN(C)CC(Cl)CCl + hydrogen chloride, Cl = CN(C)CCCCl + chlorine, ClCl	28.8	28.3
CN(C)CCCO + hydrogen chloride, Cl = CN(C)CCCCl + water, O	-3.8	-5.0
chloroethane, CCCl + CCN(C)C = CN(C)CCCCl + methane, C	-3.4	-1.3